**Electron affinities of radicals, computed (isolated molecules, 298.15 K, ±0.02 eV)**

radical: anion | electron affinity (eV)
- [O]CCOc1cccc(C(=O)O)c1: O=C(O)c1cccc(OCC[O-])c1 | 2.277
- [O]C(=O)c1cccc(OCC2CC2)c1: O=C([O-])c1cccc(OCC2CC2)c1 | 3.617
- [O]C(=O)c1cccc(OCCO)c1: O=C([O-])c1cccc(OCCO)c1 | 3.738